Reaction enthalpies from bond strengths, calculated (gas phase, 298.15 K, bond dissociation enthalpies in kJ/mol, machine-learned potential, ±2 kJ/mol)

C=COC(C=O)C=CC(F)(F)F + S (hydrogen sulfide) → C=CS + O=CC(O)C=CC(F)(F)F; broken C-O in C=COC(C=O)C=CC(F)(F)F 423, S-H in S (hydrogen sulfide) 380; formed C-S in C=CS 361, O-H in O=CC(O)C=CC(F)(F)F 456; ΔH 803 - 817 = -14 kJ/mol

COCC1COCO1 + OO (hydrogen peroxide) → COO (methyl hydroperoxide) + OCC1COCO1; broken O-C in COCC1COCO1 363, O-O in OO (hydrogen peroxide) 210; formed O-O in COO (methyl hydroperoxide) 184, C-O in OCC1COCO1 403; ΔH 573 - 587 = -14 kJ/mol